**Conformers, computed (isolated molecules, atoms numbered as in the SMILES, hydrogens last, ±0.004 eV)**

C=C(C)[C@@H]1COC(=O)[C@H]1OC(F)(F)F:

conformer: shape, relative energy (eV)
1: C1-C2-C4-C5 -111°; C7-C9-O10-C11 -111°; C9-O10-C11-F12 -63°, 0.000
2: C1-C2-C4-C5 -118°; C7-C9-O10-C11 -120°; C9-O10-C11-F12 -180°, 0.003
3: C1-C2-C4-C5 20°; C7-C9-O10-C11 -147°; C9-O10-C11-F12 64°, 0.019
4: C1-C2-C4-C5 117°; C7-C9-O10-C11 -100°; C9-O10-C11-F12 -66°, 0.030
5: C1-C2-C4-C5 1°; C7-C9-O10-C11 -102°; C9-O10-C11-F12 -65°, 0.030

C=C(C)[C@@H]1COC(=O)[C@H]1Oc1ccccc1:

1: C1-C2-C4-C5 -9°; C7-C9-O10-C11 -94°; C9-O10-C11-C12 25°, 0.000
2: C1-C2-C4-C5 125°; C7-C9-O10-C11 -96°; C9-O10-C11-C12 31°, 0.002
3: C1-C2-C4-C5 19°; C7-C9-O10-C11 -86°; C9-O10-C11-C12 -166°, 0.007
4: C1-C2-C4-C5 -104°; C7-C9-O10-C11 -94°; C9-O10-C11-C12 29°, 0.010
5: C1-C2-C4-C5 97°; C7-C9-O10-C11 -88°; C9-O10-C11-C12 -163°, 0.034

C=C(C)[C@@H]1COC(=O)[C@@H]1[S@](C)=O:

1: C1-C2-C4-C5 5°; C7-C9-S10-C11 65°, 0.000
2: C1-C2-C4-C5 -150°; C7-C9-S10-C11 65°, 0.046
3: C1-C2-C4-C5 155°; C7-C9-S10-C11 54°, 0.100
4: C1-C2-C4-C5 -134°; C7-C9-S10-C11 68°, 0.135
5: C1-C2-C4-C5 4°; C7-C9-S10-C11 -65°, 0.188

C=C(C)[C@@H]1COC(=O)[C@H]1[S@@](C)=O:

1: C1-C2-C4-C5 -124°; C7-C9-S10-C11 -57°, 0.000
2: C1-C2-C4-C5 96°; C7-C9-S10-C11 -57°, 0.030
3: C1-C2-C4-C5 24°; C7-C9-S10-C11 52°, 0.089
4: C1-C2-C4-C5 -126°; C7-C9-S10-C11 -58°, 0.111
5: C1-C2-C4-C5 123°; C7-C9-S10-C11 -58°, 0.113

C=C(C)[C@@H]1COC(=O)[C@H]1[S@](C)=O:

1: C1-C2-C4-C5 -125°; C7-C9-S10-C11 -78°, 0.000
2: C1-C2-C4-C5 20°; C7-C9-S10-C11 -76°, 0.001
3: C1-C2-C4-C5 95°; C7-C9-S10-C11 -78°, 0.022
4: C1-C2-C4-C5 -124°; C7-C9-S10-C11 -167°, 0.043
5: C1-C2-C4-C5 52°; C7-C9-S10-C11 -78°, 0.051

C=C(C)[C@@H]1COC(=O)[C@@H]1SC:

1: C1-C2-C4-C5 -3°; C7-C9-S10-C11 65°, 0.000
2: C1-C2-C4-C5 -129°; C7-C9-S10-C11 70°, 0.059
3: C1-C2-C4-C5 141°; C7-C9-S10-C11 60°, 0.097
4: C1-C2-C4-C5 -124°; C7-C9-S10-C11 176°, 0.104
5: C1-C2-C4-C5 1°; C7-C9-S10-C11 -51°, 0.115